Conformers, computed (isolated molecules, atoms numbered as in the SMILES, hydrogens last, from a machine-learned potential, ±0.4 kJ/mol)

CC(=O)C[C@H](O)[C@@H](O)C(C)=O

{"conformer": "1", "shape": "C1-C2-C4-C5 -176°; C2-C4-C5-O6 -166°; C4-C5-O6-H18 -74°; C4-C5-C7-O8 62°; C5-C7-O8-H20 130°; hydrogen bond O8-H···O11 1.96 Å", "delta_e_kj_per_mol": 0.0}
{"conformer": "2", "shape": "C1-C2-C4-C5 132°; C2-C4-C5-O6 53°; C4-C5-O6-H18 -33°; C4-C5-C7-O8 45°; C5-C7-O8-H20 121°; hydrogen bond O6-H···O3 1.87 Å; hydrogen bond O8-H···O11 1.96 Å", "delta_e_kj_per_mol": 0.3}
{"conformer": "3", "shape": "C1-C2-C4-C5 -169°; C2-C4-C5-O6 -63°; C4-C5-O6-H18 63°; C4-C5-C7-O8 -66°; C5-C7-O8-H20 123°; hydrogen bond O6-H···O3 2.06 Å; hydrogen bond O8-H···O11 1.95 Å", "delta_e_kj_per_mol": 1.3}
{"conformer": "4", "shape": "C1-C2-C4-C5 147°; C2-C4-C5-O6 63°; C4-C5-O6-H18 -47°; C4-C5-C7-O8 178°; C5-C7-O8-H20 -41°; hydrogen bond O6-H···O3 1.96 Å; hydrogen bond O8-H···O6 2.14 Å", "delta_e_kj_per_mol": 4.1}
{"conformer": "5", "shape": "C1-C2-C4-C5 -179°; C2-C4-C5-O6 -169°; C4-C5-O6-H18 170°; C4-C5-C7-O8 65°; C5-C7-O8-H20 41°; hydrogen bond O6-H···O11 2.10 Å; hydrogen bond O8-H···O6 2.21 Å", "delta_e_kj_per_mol": 11.1}

CC(=O)C[C@H](O)[C@@H](O)C(C)C

{"conformer": "1", "shape": "C1-C2-C4-C5 -175°; C2-C4-C5-O6 -60°; C4-C5-O6-H18 65°; C4-C5-C7-O8 178°; C5-C7-O8-H20 -43°; hydrogen bond O6-H···O3 2.06 Å; hydrogen bond O8-H···O6 2.15 Å", "delta_e_kj_per_mol": 0.0}
{"conformer": "2", "shape": "C1-C2-C4-C5 130°; C2-C4-C5-O6 53°; C4-C5-O6-H18 -25°; C4-C5-C7-O8 53°; C5-C7-O8-H20 67°; hydrogen bond O6-H···O3 1.87 Å", "delta_e_kj_per_mol": 3.0}
{"conformer": "3", "shape": "C1-C2-C4-C5 -169°; C2-C4-C5-O6 -57°; C4-C5-O6-H18 55°; C4-C5-C7-O8 72°; C5-C7-O8-H20 42°; hydrogen bond O6-H···O3 1.96 Å; hydrogen bond O8-H···O6 2.10 Å", "delta_e_kj_per_mol": 4.0}
{"conformer": "4", "shape": "C1-C2-C4-C5 -178°; C2-C4-C5-O6 -57°; C4-C5-O6-H18 65°; C4-C5-C7-O8 176°; C5-C7-O8-H20 -42°; hydrogen bond O6-H···O3 2.04 Å; hydrogen bond O8-H···O6 2.09 Å", "delta_e_kj_per_mol": 8.8}
{"conformer": "5", "shape": "C1-C2-C4-C5 -170°; C2-C4-C5-O6 -63°; C4-C5-O6-H18 65°; C4-C5-C7-O8 153°; C5-C7-O8-H20 -30°; hydrogen bond O6-H···O3 2.05 Å; hydrogen bond O8-H···O6 1.92 Å", "delta_e_kj_per_mol": 10.2}

CC(=O)C[C@H](O)[C@H](O)CBr

{"conformer": "1", "shape": "C1-C2-C4-C5 -170°; C2-C4-C5-O6 -62°; C4-C5-O6-H17 61°; C4-C5-C7-O8 -59°; C5-C7-O8-H19 -174°; hydrogen bond O6-H···O3 2.05 Å", "delta_e_kj_per_mol": 0.0}
{"conformer": "2", "shape": "C1-C2-C4-C5 156°; C2-C4-C5-O6 62°; C4-C5-O6-H17 -51°; C4-C5-C7-O8 -49°; C5-C7-O8-H19 -172°; hydrogen bond O6-H···O3 2.00 Å", "delta_e_kj_per_mol": 2.1}
{"conformer": "3", "shape": "C1-C2-C4-C5 -167°; C2-C4-C5-O6 -59°; C4-C5-O6-H17 58°; C4-C5-C7-O8 67°; C5-C7-O8-H19 46°; hydrogen bond O6-H···O3 1.97 Å; hydrogen bond O8-H···O6 2.12 Å", "delta_e_kj_per_mol": 2.5}
{"conformer": "4", "shape": "C1-C2-C4-C5 -170°; C2-C4-C5-O6 -63°; C4-C5-O6-H17 64°; C4-C5-C7-O8 -180°; C5-C7-O8-H19 -41°; hydrogen bond O6-H···O3 2.06 Å; hydrogen bond O8-H···O6 2.13 Å", "delta_e_kj_per_mol": 7.3}

CC(=O)C[C@H](O)[C@@H](O)CBr

{"conformer": "1", "shape": "C1-C2-C4-C5 -169°; C2-C4-C5-O6 -65°; C4-C5-O6-H17 64°; C4-C5-C7-O8 -57°; C5-C7-O8-H19 -179°; hydrogen bond O6-H···O3 2.09 Å", "delta_e_kj_per_mol": 0.0}
{"conformer": "2", "shape": "C1-C2-C4-C5 124°; C2-C4-C5-O6 51°; C4-C5-O6-H17 -17°; C4-C5-C7-O8 64°; C5-C7-O8-H19 53°; hydrogen bond O6-H···O3 1.88 Å", "delta_e_kj_per_mol": 1.2}
{"conformer": "3", "shape": "C1-C2-C4-C5 159°; C2-C4-C5-O6 61°; C4-C5-O6-H17 -51°; C4-C5-C7-O8 177°; C5-C7-O8-H19 -38°; hydrogen bond O6-H···O3 1.97 Å; hydrogen bond O8-H···O6 2.10 Å", "delta_e_kj_per_mol": 2.5}
{"conformer": "4", "shape": "C1-C2-C4-C5 -174°; C2-C4-C5-O6 -62°; C4-C5-O6-H17 61°; C4-C5-C7-O8 49°; C5-C7-O8-H19 172°; hydrogen bond O6-H···O3 2.06 Å", "delta_e_kj_per_mol": 3.2}
{"conformer": "5", "shape": "C1-C2-C4-C5 -173°; C2-C4-C5-O6 -60°; C4-C5-O6-H17 63°; C4-C5-C7-O8 175°; C5-C7-O8-H19 -39°; hydrogen bond O6-H···O3 2.02 Å; hydrogen bond O8-H···O6 2.07 Å", "delta_e_kj_per_mol": 3.6}

CC(=O)C[C@H](O)[C@H](O)CC(C)=O

{"conformer": "1", "shape": "C1-C2-C4-C5 -165°; C2-C4-C5-O6 -62°; C4-C5-O6-H19 57°; C4-C5-C7-O8 -64°; C5-C7-O8-H21 -75°; hydrogen bond O6-H···O3 2.02 Å; hydrogen bond O8-H···O12 2.00 Å", "delta_e_kj_per_mol": 0.0}
{"conformer": "2", "shape": "C1-C2-C4-C5 156°; C2-C4-C5-O6 60°; C4-C5-O6-H19 -50°; C4-C5-C7-O8 -54°; C5-C7-O8-H21 -76°; hydrogen bond O6-H···O3 1.97 Å; hydrogen bond O8-H···O12 1.97 Å", "delta_e_kj_per_mol": 3.0}
{"conformer": "3", "shape": "C1-C2-C4-C5 165°; C2-C4-C5-O6 51°; C4-C5-O6-H19 -46°; C4-C5-C7-O8 -172°; C5-C7-O8-H21 -45°; hydrogen bond O6-H···O3 1.94 Å; hydrogen bond O8-H···O6 2.23 Å", "delta_e_kj_per_mol": 4.8}
{"conformer": "4", "shape": "C1-C2-C4-C5 -94°; C2-C4-C5-O6 77°; C4-C5-O6-H19 157°; C4-C5-C7-O8 -58°; C5-C7-O8-H21 79°; hydrogen bond O6-H···O12 2.19 Å; hydrogen bond O8-H···O3 2.20 Å", "delta_e_kj_per_mol": 9.0}
{"conformer": "5", "shape": "C1-C2-C4-C5 178°; C2-C4-C5-O6 -173°; C4-C5-O6-H19 -173°; C4-C5-C7-O8 174°; C5-C7-O8-H21 178°; hydrogen bond O6-H···O8 2.14 Å; hydrogen bond O8-H···O12 2.00 Å", "delta_e_kj_per_mol": 10.8}

CC(=O)C[C@H](O)[C@H](O)CC(F)(F)F

{"conformer": "1", "shape": "C1-C2-C4-C5 -168°; C2-C4-C5-O6 -61°; C4-C5-O6-H20 59°; C4-C5-C7-O8 -57°; C5-C7-O8-H22 -176°; hydrogen bond O6-H···O3 2.02 Å", "delta_e_kj_per_mol": 0.0}
{"conformer": "2", "shape": "C1-C2-C4-C5 -169°; C2-C4-C5-O6 -59°; C4-C5-O6-H20 59°; C4-C5-C7-O8 64°; C5-C7-O8-H22 49°; hydrogen bond O6-H···O3 1.99 Å; hydrogen bond O8-H···O6 2.17 Å", "delta_e_kj_per_mol": 0.7}
{"conformer": "3", "shape": "C1-C2-C4-C5 -172°; C2-C4-C5-O6 -62°; C4-C5-O6-H20 63°; C4-C5-C7-O8 -57°; C5-C7-O8-H22 -78°; hydrogen bond O6-H···O3 2.06 Å", "delta_e_kj_per_mol": 8.6}
{"conformer": "4", "shape": "C1-C2-C4-C5 -101°; C2-C4-C5-O6 64°; C4-C5-O6-H20 162°; C4-C5-C7-O8 -37°; C5-C7-O8-H22 75°; hydrogen bond O8-H···O3 1.93 Å", "delta_e_kj_per_mol": 10.8}